## Enthalpies of isomers (calculated, isolated molecules, 298.15 K)

### C3H2F3N3S (±0.02 eV)

{"isomer": "Nc1nsc(C(F)(F)F)n1", "enthalpy_above_the_lowest_of_these_ev": 0.000}
{"isomer": "FC(F)(F)Nc1ncns1", "enthalpy_above_the_lowest_of_these_ev": 0.033}
{"isomer": "Nc1nnc(C(F)(F)F)s1", "enthalpy_above_the_lowest_of_these_ev": 0.831}
{"isomer": "FC(F)(F)n1nncc1S", "enthalpy_above_the_lowest_of_these_ev": 1.599}

### C16H30N2O3S (±0.014 eV)

{"isomer": "CCO[C@H](O)C[C@@]1(SCC2CCCCC2)CNCN1C(C)=O", "enthalpy_above_the_lowest_of_these_ev": 0.000}
{"isomer": "CCO[C@H](O)C[C@]1(SCC2CCCCC2)CNCN1C(C)=O", "enthalpy_above_the_lowest_of_these_ev": 0.018}

### C8H17P (±0.008 eV)

{"isomer": "C/C(=C\\C(C)C)P(C)C", "enthalpy_above_the_lowest_of_these_ev": 0.000}
{"isomer": "C/C(=C/C(C)C)P(C)C", "enthalpy_above_the_lowest_of_these_ev": 0.000}